## Isomers (calculated, isolated molecules, 298.15 K)

### C6H7F3N2O3 (±0.01 eV)

| isomer | enthalpy above the lowest of these (eV) |
| --- | --- |
| CC(=O)N[C@@H]1C(=O)N[C@H]1OC(F)(F)F | 0.000 |
| CC(=O)N[C@@H]1C(=O)N[C@@H]1OC(F)(F)F | 0.036 |

### C9H19NSi (±0.009 eV)

| isomer | enthalpy above the lowest of these (eV) |
| --- | --- |
| C=CC/C(C[Si](C)(C)C)=N/C | 0.000 |
| C=CC/C(C[Si](C)(C)C)=N\C | 0.033 |

### C13H21N5O4 (±0.014 eV)

| isomer | enthalpy above the lowest of these (eV) |
| --- | --- |
| C[C@@H](CN(O)CCO)[C@@]12OCC[C@@H]1O[C@H]2/N=C/c1cn[nH]n1 | 0.000 |
| C[C@@H](CN(O)CCO)[C@@]12OCC[C@@H]1O[C@@H]2/N=C/c1cn[nH]n1 | 0.071 |

### C3H4N4O2 (±0.008 eV)

| isomer | enthalpy above the lowest of these (eV) |
| --- | --- |
| O/N=C\Cc1nnon1 | 0.000 |
| O/N=C/Cc1nnon1 | 0.017 |

### C6H10ClNO2 (±0.02 eV)

| isomer | enthalpy above the lowest of these (eV) |
| --- | --- |
| CC(=O)CCNC(=O)CCl | 0.000 |
| COC(=O)/C=C/N(C)CCl | 0.912 |
| N[C@@H](Cl)C(=O)OCC1CC1 | 1.131 |
| CC(=O)O[C@@H]1CCN(Cl)C1 | 1.347 |
| CC/C=N/OC(=O)CCCl | 1.853 |
| O=[N+]([O-])[C@H]1CC[C@H](Cl)CC1 | 2.605 |

### C9H11NOS2 (±0.02 eV)

| isomer | enthalpy above the lowest of these (eV) |
| --- | --- |
| Nc1ccc(CC(=O)SCS)cc1 | 0.000 |
| CSCC(=O)SCc1ccncc1 | 0.359 |
| Nc1ccc(CC(=S)OCS)cc1 | 0.548 |

### C13H19N5O2 (±0.04 eV)

| isomer | enthalpy above the lowest of these (eV) |
| --- | --- |
| CC(=O)NC1(N(C)c2cnc(C(N)=O)nc2)CCCC1 | 0.000 |
| CC(=O)N[C@@H]1C[C@H](NN)C[C@H]1C(=O)Nc1ccccn1 | 0.093 |
| NC(=O)[C@@H](C[C@@H](C=O)[C@@H]1CC[C@@H]2N[C@@H]2C1)c1nnc[nH]1 | 1.174 |
| CC(C)(C)c1cc(C(=O)OCCCc2c[nH]nn2)n[nH]1 | 1.308 |
| CC(C)c1cccc(N[C@@H](CO)[C@H](O)c2nnn[nH]2)c1 | 1.671 |
| CNCOc1c(N)nnn1[C@@H](O)[C@H](C)c1ccccc1 | 1.976 |
| CC(=O)[C@@H]1CC[C@@]2(/C=N/c3nnn[nH]3)CCCC[C@H]2O1 | 2.115 |
| CCc1nc(C#CNC(=O)N2CCCN[C@@H]2CN)co1 | 2.344 |
| CO[C@@H]([C@@H]1CCCc2oc(N(C)C)cc21)n1cnnn1 | 2.885 |
| C[C@@H](Oc1cc(NN)c(/C=N/c2ccoc2)[nH]1)N(C)C | 3.444 |

### C10H19NO (±0.01 eV)

| isomer | enthalpy above the lowest of these (eV) |
| --- | --- |
| CN(/C=C/C(C)(C)C)C[C@@H]1CO1 | 0.000 |
| CN(/C=C\C(C)(C)C)C[C@@H]1CO1 | 0.288 |